## Electron affinities of radicals, computed (gas phase, 298.15 K, from a machine-learned potential, ±0.5 kcal/mol)

{"radical": "CN(C)CC(=O)N[CH]C#N", "anion": "CN(C)CC(=O)N[CH-]C#N", "electron_affinity_kcal_per_mol": 36.0}
{"radical": "CN(C)[CH]C(=O)NCC#N", "anion": "CN(C)[CH-]C(=O)NCC#N", "electron_affinity_kcal_per_mol": 38.3}
{"radical": "CCC[N]c1cccc(S)c1", "anion": "CCC[N-]c1cccc(S)c1", "electron_affinity_kcal_per_mol": 43.9}
{"radical": "CCCNc1cccc([S])c1", "anion": "CCCNc1cccc([S-])c1", "electron_affinity_kcal_per_mol": 52.3}
{"radical": "[CH2]C(=O)c1nc2ccc(O)cc2[nH]1", "anion": "[CH2-]C(=O)c1nc2ccc(O)cc2[nH]1", "electron_affinity_kcal_per_mol": 55.9}
{"radical": "CC(=O)C1=Nc2ccc(O)cc2[N]1", "anion": "CC(=O)c1nc2ccc(O)cc2[n-]1", "electron_affinity_kcal_per_mol": 77.4}
{"radical": "CN(C)CC(=O)[N]CC#N", "anion": "CN(C)CC(=O)[N-]CC#N", "electron_affinity_kcal_per_mol": 80.9}